**Reaction thermochemistry, computed (gas phase, 298.15 K, ±3 kJ/mol)**

| reaction | type | heat of reaction (kJ/mol) | ΔG (kJ/mol) |
| --- | --- | --- | --- |
| CC(F)CCN + methane (C) = ethane (CC) + NCCCF | exchange of groups with methane | 31.2 | 27.4 |
| CC(F)CCN + chlorine (ClCl) = NCCC(F)CCl + hydrogen chloride (Cl) | chlorination of a saturated carbon | -112.8 | -110.5 |
| CC(F)CCN + chlorine (ClCl) = CC(F)C(Cl)CN + hydrogen chloride (Cl) | chlorination of a saturated carbon | -126.6 | -123.6 |
| CC(F)CCN + methane (C) = CC(C)F + ethylamine (CCN) | exchange of groups with methane | 11.4 | 3.3 |
| C#Cc1cnc(C(N)=O)cn1 + water (O) = C#Cc1cnc(C(=O)O)cn1 + ammonia (N) | hydrolysis of the C(=O)-N bond | 19.4 | 21.1 |
| C#Cc1cnc(C(N)=O)cn1 + hydrogen ([H][H]) = C=Cc1cnc(C(N)=O)cn1 | hydrogenation of the C#C bond to C=C | -187.8 | -150.4 |
| C#Cc1cnc(C(N)=O)cn1 + chlorine (ClCl) = C#Cc1cnc(C(N)=O)c(Cl)n1 + hydrogen chloride (Cl) | chlorination of the aromatic ring | -99.5 | -97.0 |
| C#Cc1cnc(C(N)=O)cn1 + nitric acid (O[N+](=O)[O-]) = C#Cc1ncc(C(N)=O)nc1[N+](=O)[O-] + water (O) | nitration of the aromatic ring with nitric acid | -92.4 | -87.2 |
| C#Cc1cnc(C(N)=O)cn1 + chlorine (ClCl) = C#Cc1ncc(C(N)=O)nc1Cl + hydrogen chloride (Cl) | chlorination of the aromatic ring | -119.6 | -117.3 |
| C#Cc1cnc(C(N)=O)cn1 + nitric acid (O[N+](=O)[O-]) = C#Cc1cnc(C(N)=O)c([N+](=O)[O-])n1 + water (O) | nitration of the aromatic ring with nitric acid | -83.3 | -77.3 |
| CSc1ccnc(Cc2ccccc2)n1 + nitric acid (O[N+](=O)[O-]) = CSc1ccnc(Cc2cccc([N+](=O)[O-])c2)n1 + water (O) | nitration of the aromatic ring with nitric acid | -132.9 | -124.6 |
| CSc1ccnc(Cc2ccccc2)n1 + chlorine (ClCl) = ClCSc1ccnc(Cc2ccccc2)n1 + hydrogen chloride (Cl) | chlorination of a saturated carbon | -108.7 | -104.4 |
| CSc1ccnc(Cc2ccccc2)n1 + hydrogen peroxide (OO) = CS(=O)c1ccnc(Cc2ccccc2)n1 + water (O) | oxidation of the sulfur atom with hydrogen peroxide | -197.2 | -190.7 |
| CSc1ccnc(Cc2ccccc2)n1 + nitric acid (O[N+](=O)[O-]) = CSc1cc([N+](=O)[O-])nc(Cc2ccccc2)n1 + water (O) | nitration of the aromatic ring with nitric acid | -114.5 | -107.9 |
| CSc1ccnc(Cc2ccccc2)n1 + chlorine (ClCl) = CSc1ccnc(Cc2cccc(Cl)c2)n1 + hydrogen chloride (Cl) | chlorination of the aromatic ring | -125.1 | -121.5 |
| CSc1ccnc(Cc2ccccc2)n1 + chlorine (ClCl) = CSc1ccnc(Cc2ccc(Cl)cc2)n1 + hydrogen chloride (Cl) | chlorination of the aromatic ring | -123.8 | -120.8 |
| CSc1ccnc(Cc2ccccc2)n1 + chlorine (ClCl) = CSc1ccnc(C(Cl)c2ccccc2)n1 + hydrogen chloride (Cl) | chlorination of a saturated carbon | -113.6 | -110.4 |
| CSc1ccnc(Cc2ccccc2)n1 + methane (C) = CSc1ccnc(C)n1 + toluene (Cc1ccccc1) | exchange of groups with methane | 11.3 | -5.4 |
| NC=CC=CC(=O)O + 1,3-butadiene (C=CC=C) = NC1CC=CCC1C=CC(=O)O | Diels-Alder reaction with 1,3-butadiene | -125.4 | -64.1 |
| NC=CC=CC(=O)O + bromine (BrBr) = NC=CC(Br)C(Br)C(=O)O | addition of bromine to the C=C bond | -74.1 | -23.5 |
| NC=CC=CC(=O)O + hydrogen ([H][H]) = NC=CCCC(=O)O | hydrogenation of the C=C bond | -89.3 | -52.0 |
| NC=CC=CC(=O)O + methylamine (CN) = CNC(=O)C=CC=CN + water (O) | condensation of the acid with methylamine | -23.2 | -22.0 |
| NC=CC=CC(=O)O = C=CC=CN + carbon dioxide (O=C=O) | loss of carbon dioxide | -5.9 | -49.7 |
| NC=CC=CC(=O)O + hydrogen bromide (Br) = NCC(Br)C=CC(=O)O | addition of hydrogen bromide to the C=C bond | -21.2 | 23.1 |
| NC=CC=CC(=O)O + bromine (BrBr) = NC(Br)C(Br)C=CC(=O)O | addition of bromine to the C=C bond | -83.6 | -35.2 |
| C#CC(N)c1nn[nH]n1 + methane (C) = propyne (C#CC) + NCc1nn[nH]n1 | exchange of groups with methane | 1.5 | -4.7 |
| C#CC(N)c1nn[nH]n1 + hydrogen ([H][H]) = C=CC(N)c1nn[nH]n1 | hydrogenation of the C#C bond to C=C | -181.5 | -144.2 |
| C#CC(N)c1nn[nH]n1 + chlorine (ClCl) = C#CC(N)(Cl)c1nn[nH]n1 + hydrogen chloride (Cl) | chlorination of a saturated carbon | -121.3 | -117.7 |
| C#CC(N)c1nn[nH]n1 + methane (C) = acetylene (C#C) + CC(N)c1nn[nH]n1 | exchange of groups with methane | 9.5 | 9.9 |
| CSc1coc(CN)n1 + nitric acid (O[N+](=O)[O-]) = CSc1nc(CN)oc1[N+](=O)[O-] + water (O) | nitration of the aromatic ring with nitric acid | -104.9 | -97.4 |
| CSc1coc(CN)n1 + methane (C) = methylamine (CN) + CSc1coc(C)n1 | exchange of groups with methane | 14.4 | 6.3 |
| CSc1coc(CN)n1 + chlorine (ClCl) = CSc1nc(CN)oc1Cl + hydrogen chloride (Cl) | chlorination of the aromatic ring | -104.0 | -101.6 |
| CSc1coc(CN)n1 + hydrogen peroxide (OO) = CS(=O)c1coc(CN)n1 + water (O) | oxidation of the sulfur atom with hydrogen peroxide | -205.8 | -198.6 |
| CSc1coc(CN)n1 + chlorine (ClCl) = NCc1nc(SCCl)co1 + hydrogen chloride (Cl) | chlorination of a saturated carbon | -113.9 | -110.0 |
| CSc1coc(CN)n1 + chlorine (ClCl) = CSc1coc(C(N)Cl)n1 + hydrogen chloride (Cl) | chlorination of a saturated carbon | -132.4 | -128.0 |